# Calculated isomers (isolated molecules, 298.15 K)

## C6H10O3 (±0.19 kcal/mol)

isomer: ΔH relative to the lowest isomer listed (kcal/mol)
C#C[C@H](O)[C@@H](O)CCO: 0.0
C#C[C@H](O)[C@H](O)CCO: 0.1

## C8H10OS (±0.2 kcal/mol)

C#C/C=C/[C@H](OC=C)SC: 0.0
C#C/C=C\[C@H](OC=C)SC: 0.7

## C7H10N2S (±0.2 kcal/mol)

C=C[C@H](N)S/C=C\CC#N: 0.0
C=C[C@H](N)S/C=C/CC#N: 0.4

## C7H8O2 (±0.4 kcal/mol)

C#C[C@H]1C[C@H](C)C(=O)O1: 0.0
O=C(O)CC#CC1CC1: 12.2
C#C/C=C\CC(=O)OC: 13.7
O=C(O)C#CCC1CC1: 15.9

## C12H13FO3 (±0.3 kcal/mol)

COC[C@H](O)/C=C/C(=O)c1ccc(F)cc1: 0.0
COC[C@H](O)/C=C\C(=O)c1ccc(F)cc1: 1.4

## C15H16S (±0.3 kcal/mol)

C=C[C@H](C#CC)S/C=C/c1ccc(C)cc1: 0.0
C=C[C@H](C#CC)S/C=C\c1ccc(C)cc1: 0.6